# Proton affinities, computed (isolated molecules, 298.15 K, machine-learned potential, ±0.5 kcal/mol)

## CS(=O)(=O)CNC(=O)CS

{"ion_formed": "CS(=O)(=O)CNC(=[OH+])CS", "atom": "O", "proton_affinity_kcal_per_mol": 205.7}
{"ion_formed": "CS(=O)(=O)CNC(=O)C[SH2+]", "atom": "S", "proton_affinity_kcal_per_mol": 191.8}

## CS(=O)(=O)OCC(=O)NCF

{"ion_formed": "CS(=O)(=O)OCC(=[OH+])NCF", "atom": "O", "proton_affinity_kcal_per_mol": 206.0}